Conformers of CC(=O)N[C@@H]1CC[C@@H]([C@@H](O)c2nnno2)CCN[C@@H]1S, computed (isolated molecules, atoms numbered as in the SMILES, hydrogens last, machine-learned potential, ±0.4 kJ/mol)

conformer	shape	ΔE (kJ/mol)
1	C1-C2-N4-C5 -176°; C2-N4-C5-C6 -146°; C7-C8-C9-O10 177°; C8-C9-O10-H32 57°; C8-C9-C11-N12 111°	0.00
2	C1-C2-N4-C5 180°; C2-N4-C5-C6 -80°; C7-C8-C9-O10 -174°; C8-C9-O10-H32 -174°; C8-C9-C11-N12 134°	0.67
3	C1-C2-N4-C5 177°; C2-N4-C5-C6 -97°; C7-C8-C9-O10 177°; C8-C9-O10-H32 -176°; C8-C9-C11-N12 -9°	2.13
4	C1-C2-N4-C5 175°; C2-N4-C5-C6 65°; C7-C8-C9-O10 -178°; C8-C9-O10-H32 68°; C8-C9-C11-N12 -66°; hydrogen bond N18-H···O3 2.03 Å	4.23
5	C1-C2-N4-C5 -170°; C2-N4-C5-C6 -75°; C7-C8-C9-O10 -177°; C8-C9-O10-H32 -171°; C8-C9-C11-N12 138°	6.28